Reaction enthalpies from bond strengths (calculated, gas phase, 298.15 K, bond dissociation enthalpies in kJ/mol, machine-learned potential, ±2 kJ/mol)

CC(C#N)C(C)(C)C + CCl -> C + CC(C)(C)C(C)(Cl)C#N
Broken: H-C in CC(C#N)C(C)(C)C 378, C-Cl in CCl 350
Formed: H-C in C 438, C-Cl in CC(C)(C)C(C)(Cl)C#N 297
ΔH = 728 - 735 = -7 kJ/mol

C=CN1CCC(CN)CC1 + BrBr -> NCBr + C=CN1CCC(Br)CC1
Broken: C-C in C=CN1CCC(CN)CC1 344, Br-Br in BrBr 192
Formed: C-Br in NCBr 285, C-Br in C=CN1CCC(Br)CC1 301
ΔH = 536 - 586 = -50 kJ/mol